## Calculated enthalpies of isomers (gas phase, 298.15 K)

### C5H7F3O4 (±0.01 eV)

| isomer | ΔH relative to the lowest isomer listed (eV) |
| --- | --- |
| O=C(O)C[C@@H](O)[C@H](O)C(F)(F)F | 0.000 |
| O=C(O)C[C@@H](O)[C@@H](O)C(F)(F)F | 0.018 |

### C12H10N2O (±0.03 eV)

| isomer | ΔH relative to the lowest isomer listed (eV) |
| --- | --- |
| N#Cc1ccc(/C=C/C=C/C(N)=O)cc1 | 0.000 |
| CC(=O)C[C@@H](C#N)c1ccc(C#N)cc1 | 0.019 |
| CC(=O)[C@@H](C#N)Cc1ccc(C#N)cc1 | 0.041 |
| N#CCC[C@@H](C=O)c1ccc(C#N)cc1 | 0.241 |
| N#CC[C@@H](O)/C=C/c1ccc(C#N)cc1 | 0.601 |
| C=C/C=N/C(=O)Cc1ccc(C#N)cc1 | 0.668 |
| N#C[C@@H](Cc1ccncc1)c1ccco1 | 0.673 |
| CC(=O)NC=C=Cc1ccc(C#N)cc1 | 0.860 |
| N#CCCO/C=C/c1ccc(C#N)cc1 | 0.934 |
| N#CC/C=C\OCc1ccc(C#N)cc1 | 1.071 |
| C#CCNC(=O)Cc1ccc(C#N)cc1 | 1.227 |
| N#Cc1ccc(/C=C/C=N/[C@@H]2CO2)cc1 | 1.868 |

### C6H11ClO2 (±0.008 eV)

| isomer | ΔH relative to the lowest isomer listed (eV) |
| --- | --- |
| COC/C=C(\O)CCCl | 0.000 |
| COC/C=C(/O)CCCl | 0.208 |

### C18H25NOS (±0.013 eV)

| isomer | ΔH relative to the lowest isomer listed (eV) |
| --- | --- |
| ON[C@@H]1CC[C@@]2(CC3Cc4ccccc4C3)CSCC[C@@H]12 | 0.000 |
| ON[C@@H]1CC[C@]2(CC3Cc4ccccc4C3)CSCC[C@@H]12 | 0.040 |
| ON[C@@H]1CC[C@@]2(CC3Cc4ccccc4C3)CSCC[C@H]12 | 0.092 |
| ON[C@@H]1CC[C@]2(CC3Cc4ccccc4C3)CSCC[C@H]12 | 0.115 |